## Conformers (calculated, gas phase, atoms numbered as in the SMILES, hydrogens last, from a machine-learned potential, ±0.4 kJ/mol)

### CP(C)CC(=O)O/N=C/[SiH3]

conformer: shape | ΔE (kJ/mol)
1: C1-P2-C4-C5 42°; P2-C4-C5-O6 80°; C4-C5-O7-N8 170°; C5-O7-N8-C9 170° | 0.0
2: C1-P2-C4-C5 44°; P2-C4-C5-O6 81°; C4-C5-O7-N8 173°; C5-O7-N8-C9 178° | 0.0
3: C1-P2-C4-C5 44°; P2-C4-C5-O6 82°; C4-C5-O7-N8 -4°; C5-O7-N8-C9 -179° | 1.4
4: C1-P2-C4-C5 75°; P2-C4-C5-O6 -85°; C4-C5-O7-N8 -177°; C5-O7-N8-C9 175° | 5.0

### CP(C)CC(=O)O/N=C\[SiH3]

1: C1-P2-C4-C5 -44°; P2-C4-C5-O6 -81°; C4-C5-O7-N8 -174°; C5-O7-N8-C9 178° | 0.0
2: C1-P2-C4-C5 -173°; P2-C4-C5-O6 96°; C4-C5-O7-N8 -4°; C5-O7-N8-C9 174° | 5.2
3: C1-P2-C4-C5 176°; P2-C4-C5-O6 -84°; C4-C5-O7-N8 -176°; C5-O7-N8-C9 179° | 5.7
4: C1-P2-C4-C5 80°; P2-C4-C5-O6 89°; C4-C5-O7-N8 178°; C5-O7-N8-C9 177° | 8.4

### C=C[C@@H](N/C=C/c1ccccc1)OC(C)=O

1: C1-C2-C3-N4 22°; C2-C3-N4-C5 67°; C3-N4-C5-C6 146°; C5-C6-C7-C8 163°; C2-C3-O13-C14 168° | 0.0
2: C1-C2-C3-N4 19°; C2-C3-N4-C5 -170°; C3-N4-C5-C6 -150°; C5-C6-C7-C8 164°; C2-C3-O13-C14 146° | 1.9
3: C1-C2-C3-N4 -122°; C2-C3-N4-C5 -170°; C3-N4-C5-C6 13°; C5-C6-C7-C8 -15°; C2-C3-O13-C14 114° | 2.6
4: C1-C2-C3-N4 -147°; C2-C3-N4-C5 63°; C3-N4-C5-C6 -5°; C5-C6-C7-C8 23°; C2-C3-O13-C14 166° | 5.0
5: C1-C2-C3-N4 127°; C2-C3-N4-C5 -171°; C3-N4-C5-C6 5°; C5-C6-C7-C8 159°; C2-C3-O13-C14 -69° | 5.4